Conformers (calculated, isolated molecules, atoms numbered as in the SMILES, hydrogens last, ±0.004 eV)

C1NC[C@H]2C[C@H]3SCC[C@]23O1

| conformer | shape | ΔE (eV) |
| --- | --- | --- |
| 1 | C5 on C4 axial; C9 on C10 axial; C6 on C10 axial | 0.000 |
| 2 | C5 on C4 axial; C9 on C10 axial; C6 on C10 axial | 0.140 |
| 3 | differs in other angles | 0.321 |

C1NC[C@H]2C[C@@H]3SCC[C@]23O1

| conformer | shape | ΔE (eV) |
| --- | --- | --- |
| 1 | differs in other angles | 0.000 |
| 2 | differs in other angles | 0.158 |
| 3 | differs in other angles | 0.230 |
| 4 | differs in other angles | 0.257 |

C1NC[C@H]2C[C@@H]3SCC[C@@]23O1

| conformer | shape | ΔE (eV) |
| --- | --- | --- |
| 1 | differs in other angles | 0.000 |
| 2 | differs in other angles | 0.118 |

C1NC[C@H]2C[C@H]3SCO[C@H]3[C@H]2N1

| conformer | shape | ΔE (eV) |
| --- | --- | --- |
| 1 | C5 on C4 equatorial; C10 on C11 axial | 0.000 |
| 2 | C5 on C4 axial; C10 on C11 equatorial | 0.002 |
| 3 | differs in other angles | 0.188 |
| 4 | differs in other angles | 0.202 |
| 5 | differs in other angles | 0.242 |

C1NC[C@H]2C[C@H]3SCO[C@@H]3[C@@H]2N1

| conformer | shape | ΔE (eV) |
| --- | --- | --- |
| 1 | C5 on C4 equatorial; C10 on C11 equatorial | 0.000 |
| 2 | C5 on C4 equatorial; C10 on C11 equatorial | 0.038 |
| 3 | differs in other angles | 0.179 |
| 4 | differs in other angles | 0.217 |
| 5 | differs in other angles | 0.290 |

C1NC[C@H]2CCO[C@H]2N1

| conformer | shape | ΔE (eV) |
| --- | --- | --- |
| 1 | C5 on C4 axial; O7 on C8 equatorial | 0.000 |
| 2 | C5 on C4 axial; O7 on C8 equatorial | 0.092 |
| 3 | C5 on C4 axial; O7 on C8 equatorial | 0.101 |
| 4 | differs in other angles | 0.225 |
| 5 | differs in other angles | 0.256 |